Computed conformers (isolated molecules, atoms numbered as in the SMILES, hydrogens last, ±0.4 kJ/mol)

**Cl[C@H]1CC[C@H]2[C@H](CN[C@@]34CCCC[C@@H]3CNCC4)CC[C@H]2N1**

conformer,shape,ΔE (kJ/mol)
1,C5-C6-C7-N8 -178°; C6-C7-N8-C9 -175°; C7-N8-C9-C10 66°,0.00
2,C5-C6-C7-N8 -54°; C6-C7-N8-C9 -175°; C7-N8-C9-C10 68°,1.13
3,C5-C6-C7-N8 67°; C6-C7-N8-C9 107°; C7-N8-C9-C10 -55°,10.56
4,C5-C6-C7-N8 -176°; C6-C7-N8-C9 -75°; C7-N8-C9-C10 -30°,10.92
5,C5-C6-C7-N8 -180°; C6-C7-N8-C9 177°; C7-N8-C9-C10 179°,13.10

**Cl[C@H]1CC[C@H]2[C@@H](CN[C@]34CCCC[C@@H]3CNCC4)CC[C@@H]2N1**

conformer,shape,ΔE (kJ/mol)
1,C5-C6-C7-N8 62°; C6-C7-N8-C9 -178°; C7-N8-C9-C10 -49°; hydrogen bond N8-H···N16 2.22 Å,0.00
2,C5-C6-C7-N8 54°; C6-C7-N8-C9 162°; C7-N8-C9-C10 -69°,19.16
3,C5-C6-C7-N8 54°; C6-C7-N8-C9 -175°; C7-N8-C9-C10 71°; hydrogen bond N8-H···N16 2.17 Å,25.30
4,C5-C6-C7-N8 -79°; C6-C7-N8-C9 175°; C7-N8-C9-C10 -68°,25.46
5,C5-C6-C7-N8 179°; C6-C7-N8-C9 -170°; C7-N8-C9-C10 -44°,29.39

**Cl[C@H]1CC[C@@H]2[C@H](CN[C@]34CCCC[C@@H]3CNCC4)CC[C@H]2N1**

conformer,shape,ΔE (kJ/mol)
1,C5-C6-C7-N8 -62°; C6-C7-N8-C9 -168°; C7-N8-C9-C10 -47°; Cl1 on C2 equatorial; C6 on C5 equatorial; C20 on C21 equatorial; N8 on C9 axial; C18 on C9 equatorial; C15 on C14 equatorial; N8 on C9 axial; C10 on C9 equatorial; C13 on C14 equatorial,0.00
2,C5-C6-C7-N8 177°; C6-C7-N8-C9 -180°; C7-N8-C9-C10 -53°; Cl1 on C2 equatorial; C6 on C5 equatorial; C20 on C21 equatorial; N8 on C9 axial; C18 on C9 equatorial; C15 on C14 equatorial; N8 on C9 axial; C10 on C9 equatorial; C13 on C14 equatorial,0.39
3,C5-C6-C7-N8 72°; C6-C7-N8-C9 161°; C7-N8-C9-C10 -67°; Cl1 on C2 equatorial; C6 on C5 equatorial; C20 on C21 equatorial; N8 on C9 axial; C18 on C9 equatorial; C15 on C14 equatorial; N8 on C9 axial; C10 on C9 equatorial; C13 on C14 equatorial,1.70
4,C5-C6-C7-N8 -178°; C6-C7-N8-C9 -175°; C7-N8-C9-C10 -52°; hydrogen bond N8-H···N16 2.25 Å,20.56
5,C5-C6-C7-N8 74°; C6-C7-N8-C9 169°; C7-N8-C9-C10 166°; Cl1 on C2 equatorial; C6 on C5 equatorial; C20 on C21 equatorial; N8 on C9 axial; C18 on C9 equatorial; C15 on C14 equatorial; N8 on C9 axial; C10 on C9 equatorial; C13 on C14 equatorial,26.95